Calculated bond strengths (gas phase, 298.15 K, ±0.5 kcal/mol):

C1CC2CCOCC2N1:

| bond | radicals formed | bond dissociation enthalpy (kcal/mol) |
| --- | --- | --- |
| C-H | [CH]1CC2CCOCC2N1 + [H] (hydrogen atom) | 91.6 |
| C-H | [CH]1CNC2COCCC12 + [H] (hydrogen atom) | 98.1 |
| C-H | C1C[C]2CCOCC2N1 + [H] (hydrogen atom) | 96.4 |
| C-H | [CH]1COCC2NCCC12 + [H] (hydrogen atom) | 99.5 |
| C-H | [CH]1CC2CCNC2CO1 + [H] (hydrogen atom) | 96.6 |
| C-H | [CH]1OCCC2CCNC12 + [H] (hydrogen atom) | 97.6 |
| C-H | C1CC2CCOC[C]2N1 + [H] (hydrogen atom) | 91.8 |
| N-H | C1CC2CCOCC2[N]1 + [H] (hydrogen atom) | 92.9 |

C1CC2CCSC2CS1:

| bond | radicals formed | bond dissociation enthalpy (kcal/mol) |
| --- | --- | --- |
| C-H | [CH]1CC2CCSC2CS1 + [H] (hydrogen atom) | 93.1 |
| C-H | [CH]1CSCC2SCCC12 + [H] (hydrogen atom) | 98.6 |
| C-H | C1C[C]2CCSC2CS1 + [H] (hydrogen atom) | 96.7 |
| C-H | [CH]1CSC2CSCCC12 + [H] (hydrogen atom) | 98.8 |
| C-H | [CH]1CC2CCSCC2S1 + [H] (hydrogen atom) | 91.4 |
| C-H | C1CC2CCS[C]2CS1 + [H] (hydrogen atom) | 90.2 |
| C-H | [CH]1SCCC2CCSC12 + [H] (hydrogen atom) | 93.2 |